Geometry and vibrations, calculated (gas phase, Å, at the energy minimum)

C=C[C@@H](C[C@@H](C=C)C(F)(F)F)SC, C9H13F3S:

26
C9H13F3S
C -2.073 0.899 -2.385
C -0.823 0.497 -2.156
C -0.222 0.383 -0.794
C 0.394 -0.996 -0.574
C 0.898 -1.212 0.858
C -0.212 -1.106 1.862
C -0.257 -0.166 2.803
C 1.578 -2.560 0.963
F 0.739 -3.571 0.692
F 2.068 -2.773 2.188
F 2.604 -2.661 0.107
S 1.078 1.644 -0.579
C 0.050 3.119 -0.552
H -2.735 1.159 -1.568
H -2.466 0.975 -3.388
H -0.169 0.249 -2.985
H -0.985 0.571 -0.036
H 1.216 -1.140 -1.278
H -0.366 -1.745 -0.806
H 1.665 -0.473 1.092
H -1.014 -1.831 1.775
H 0.533 0.568 2.896
H -1.080 -0.108 3.500
H -0.540 3.192 -1.463
H -0.605 3.116 0.317
H 0.723 3.971 -0.489

Harmonic vibrations (cm^-1): 28, 56, 60, 70, 78, 96, 117, 165, 188, 202, 224, 272, 286, 325, 351, 359, 407, 475, 496, 557, 572, 637, 655, 730, 736, 757, 853, 900, 937, 954, 960, 972, 982, 991, 1017, 1021, 1062, 1111, 1128, 1152, 1169, 1218, 1232, 1272, 1288, 1290, 1319, 1326, 1352, 1359, 1366, 1401, 1460, 1467, 1473, 1493, 1495, 1685, 1696, 3042, 3043, 3054, 3080, 3098, 3130, 3141, 3145, 3148, 3154, 3157, 3236, 3241
Zero-point energy: 128.6 kcal/mol
Entropy at 298.15 K (vibrations below 60 cm^-1 counted as 60): 519.9 J/(mol K)
Rotational constants (GHz): 1.069, 0.382, 0.359

C=C[C@H](C[C@@H](C=C)C(F)(F)F)c1ccc(Cl)cc1, C14H14ClF3:

32
C14H14ClF3
C -0.151 1.428 2.479
C -0.108 0.288 1.793
C 0.256 0.190 0.338
C -0.911 -0.368 -0.490
C -2.148 0.535 -0.449
C -1.886 1.870 -1.083
C -2.029 3.030 -0.447
C -3.312 -0.149 -1.135
F -4.428 0.581 -1.065
F -3.585 -1.336 -0.575
F -3.067 -0.375 -2.434
C 1.489 -0.664 0.136
C 1.511 -2.004 0.527
C 2.637 -2.792 0.328
C 3.757 -2.233 -0.273
Cl 5.164 -3.210 -0.528
C 3.765 -0.905 -0.670
C 2.628 -0.130 -0.461
H -0.417 1.446 3.526
H 0.085 2.373 2.007
H -0.351 -0.645 2.294
H 0.483 1.197 -0.020
H -1.174 -1.360 -0.118
H -0.585 -0.489 -1.524
H -2.462 0.684 0.586
H -1.548 1.853 -2.113
H -1.819 3.969 -0.939
H -2.364 3.068 0.581
H 0.642 -2.447 0.994
H 2.650 -3.828 0.632
H 4.645 -0.486 -1.135
H 2.633 0.908 -0.768

Harmonic vibrations (cm^-1): 23, 29, 43, 59, 67, 72, 91, 115, 156, 177, 209, 224, 243, 288, 305, 347, 365, 392, 408, 412, 414, 472, 515, 532, 556, 571, 638, 641, 658, 719, 736, 744, 816, 840, 847, 874, 888, 934, 942, 954, 962, 980, 982, 1018, 1022, 1034, 1058, 1100, 1115, 1119, 1122, 1145, 1190, 1199, 1215, 1225, 1254, 1272, 1290, 1305, 1318, 1326, 1328, 1346, 1360, 1370, 1398, 1438, 1463, 1466, 1495, 1531, 1621, 1645, 1690, 1696, 3045, 3053, 3072, 3100, 3136, 3146, 3146, 3157, 3178, 3178, 3211, 3212, 3236, 3242
Zero-point energy: 155.1 kcal/mol
Entropy at 298.15 K (vibrations below 60 cm^-1 counted as 60): 574.0 J/(mol K)
Rotational constants (GHz): 0.718, 0.155, 0.144

C=C[C@@H](C[C@@H](C=C)C(F)(F)F)c1ccc(Cl)cc1, C14H14ClF3:

32
C14H14ClF3
C 3.430 -0.126 0.343
C 2.571 0.019 -0.664
C 1.086 0.256 -0.549
C 0.342 -0.763 -1.424
C -1.171 -0.525 -1.451
C -1.518 0.793 -2.078
C -2.143 1.776 -1.433
C -1.859 -1.654 -2.188
F -1.465 -1.732 -3.468
F -3.187 -1.510 -2.193
F -1.596 -2.842 -1.625
C 0.589 0.264 0.876
C 0.482 -0.916 1.615
C 0.027 -0.903 2.927
C -0.323 0.309 3.511
Cl -0.892 0.334 5.146
C -0.224 1.496 2.802
C 0.231 1.462 1.488
H 3.112 -0.085 1.376
H 4.481 -0.286 0.150
H 2.944 -0.027 -1.683
H 0.884 1.247 -0.968
H 0.548 -1.772 -1.066
H 0.732 -0.703 -2.443
H -1.566 -0.556 -0.433
H -1.211 0.930 -3.109
H -2.358 2.716 -1.919
H -2.455 1.661 -0.403
H 0.761 -1.860 1.168
H -0.057 -1.817 3.495
H -0.500 2.429 3.271
H 0.306 2.386 0.929

Harmonic vibrations (cm^-1): 22, 29, 39, 62, 72, 83, 94, 134, 153, 168, 201, 216, 277, 296, 311, 351, 352, 378, 408, 416, 462, 486, 511, 554, 567, 574, 612, 641, 674, 695, 731, 742, 790, 843, 846, 864, 909, 946, 953, 961, 971, 983, 989, 1020, 1023, 1035, 1045, 1097, 1106, 1121, 1123, 1138, 1160, 1199, 1215, 1232, 1238, 1278, 1291, 1304, 1320, 1326, 1331, 1345, 1364, 1391, 1399, 1443, 1452, 1467, 1500, 1532, 1620, 1646, 1688, 1696, 3021, 3048, 3070, 3101, 3137, 3144, 3154, 3157, 3178, 3184, 3211, 3212, 3240, 3242
Zero-point energy: 155.3 kcal/mol
Entropy at 298.15 K (vibrations below 60 cm^-1 counted as 60): 568.8 J/(mol K)
Rotational constants (GHz): 0.528, 0.209, 0.185

C=C[C@H](C[C@@H](C=C)C(F)(F)F)c1ccccc1, C14H15F3:

32
C14H15F3
C 2.560 -0.471 1.156
C 1.240 -0.649 1.157
C 0.338 -0.287 0.010
C -0.671 0.794 0.423
C 0.013 2.124 0.761
C 0.622 2.760 -0.454
C 1.921 3.025 -0.574
C -0.979 3.069 1.404
F -2.008 3.349 0.592
F -0.413 4.233 1.738
F -1.496 2.551 2.527
C -0.366 -1.516 -0.523
C -0.029 -2.025 -1.776
C -0.654 -3.162 -2.277
C -1.630 -3.807 -1.528
C -1.974 -3.309 -0.275
C -1.346 -2.174 0.223
H 3.063 -0.046 0.297
H 3.168 -0.749 2.005
H 0.756 -1.081 2.029
H 0.961 0.113 -0.793
H -1.383 0.949 -0.389
H -1.239 0.451 1.288
H 0.790 1.957 1.509
H -0.057 2.987 -1.268
H 2.320 3.473 -1.473
H 2.614 2.804 0.226
H 0.733 -1.527 -2.362
H -0.379 -3.541 -3.251
H -2.119 -4.690 -1.915
H -2.732 -3.805 0.314
H -1.624 -1.801 1.200

Harmonic vibrations (cm^-1): 16, 29, 53, 62, 67, 74, 87, 147, 180, 200, 226, 257, 286, 309, 361, 368, 408, 410, 463, 472, 529, 552, 570, 610, 627, 658, 690, 711, 732, 773, 822, 856, 871, 889, 927, 936, 939, 952, 982, 987, 1005, 1018, 1019, 1022, 1051, 1059, 1094, 1105, 1114, 1146, 1173, 1192, 1201, 1215, 1227, 1256, 1276, 1292, 1306, 1323, 1327, 1340, 1357, 1359, 1380, 1402, 1460, 1466, 1489, 1495, 1533, 1633, 1652, 1688, 1697, 3047, 3052, 3072, 3102, 3135, 3144, 3145, 3158, 3171, 3173, 3187, 3196, 3208, 3234, 3240
Zero-point energy: 161.1 kcal/mol
Entropy at 298.15 K (vibrations below 60 cm^-1 counted as 60): 548.8 J/(mol K)
Rotational constants (GHz): 0.791, 0.245, 0.223